# Computed conformers (isolated molecules, atoms numbered as in the SMILES, hydrogens last, machine-learned potential, ±0.4 kJ/mol)

## O=COC(=O)[C@@H]1CCO[C@H](N[C@H](Cl)c2ccccc2)N1

conformer,shape,relative energy (kJ/mol)
1,O1-C2-O3-C4 -180°; C2-O3-C4-O5 -1°; O3-C4-C6-C7 -76°; O9-C10-N11-C12 57°; C10-N11-C12-Cl13 -175°; C4 on C6 equatorial; N11 on C10 equatorial,0.00
2,O1-C2-O3-C4 -21°; C2-O3-C4-O5 -32°; O3-C4-C6-C7 84°; O9-C10-N11-C12 169°; C10-N11-C12-Cl13 -66°; C4 on C6 equatorial; N11 on C10 equatorial,2.61
3,O1-C2-O3-C4 -179°; C2-O3-C4-O5 -1°; O3-C4-C6-C7 -75°; O9-C10-N11-C12 -39°; C10-N11-C12-Cl13 -60°,10.84
4,O1-C2-O3-C4 -175°; C2-O3-C4-O5 11°; O3-C4-C6-C7 172°; O9-C10-N11-C12 152°; C10-N11-C12-Cl13 -173°; C4 on C6 equatorial; N11 on C10 equatorial,11.43
5,O1-C2-O3-C4 -6°; C2-O3-C4-O5 140°; O3-C4-C6-C7 -58°; O9-C10-N11-C12 174°; C10-N11-C12-Cl13 -145°; C4 on C6 equatorial; N11 on C10 equatorial,22.44

## O=C(O)CNC(=O)CCc1ccccc1

conformer,shape,relative energy (kJ/mol)
1,O1-C2-O3-H16 179°; O1-C2-C4-N5 123°; C2-C4-N5-C6 79°; C4-N5-C6-O7 -11°; N5-C6-C8-C9 -107°; hydrogen bond O3-H···O7 1.75 Å,0.00
2,O1-C2-O3-H16 -1°; O1-C2-C4-N5 11°; C2-C4-N5-C6 69°; C4-N5-C6-O7 12°; N5-C6-C8-C9 70°,2.15
3,O1-C2-O3-H16 1°; O1-C2-C4-N5 -11°; C2-C4-N5-C6 -76°; C4-N5-C6-O7 -12°; N5-C6-C8-C9 139°,4.18
4,O1-C2-O3-H16 0°; O1-C2-C4-N5 0°; C2-C4-N5-C6 -180°; C4-N5-C6-O7 0°; N5-C6-C8-C9 180°,5.43

## CC(C)(C)[C@@H]1C=CCC[C@@H]1F

conformer,shape,relative energy (kJ/mol)
1,C1-C2-C5-C6 49°,0.00
2,C1-C2-C5-C6 -44°,11.36
3,C1-C2-C5-C6 54°,21.17

## CC(C)(C)[C@@H]1C=CCC[C@H]1F

conformer,shape,relative energy (kJ/mol)
1,C1-C2-C5-C6 55°,0.00
2,C1-C2-C5-C6 -166°,2.72

## COC(=O)c1ccc(C)c(NN)c1C

conformer,shape,relative energy (kJ/mol)
1,C1-O2-C3-O4 -2°; O2-C3-C5-C6 -25°; C8-C10-N11-N12 -116°; C10-N11-N12-H24 25°,0.00
2,C1-O2-C3-O4 2°; O2-C3-C5-C6 25°; C8-C10-N11-N12 -71°; C10-N11-N12-H24 91°,2.94
3,C1-O2-C3-O4 1°; O2-C3-C5-C6 -148°; C8-C10-N11-N12 117°; C10-N11-N12-H24 92°,3.93
4,C1-O2-C3-O4 2°; O2-C3-C5-C6 30°; C8-C10-N11-N12 66°; C10-N11-N12-H24 25°,4.70
5,C1-O2-C3-O4 2°; O2-C3-C5-C6 25°; C8-C10-N11-N12 120°; C10-N11-N12-H24 -87°,7.55

## C=Cc1nc(C)cs1

conformer,shape,relative energy (kJ/mol)
1,C1-C2-C3-N4 179°,0.00
2,C1-C2-C3-N4 0°,1.23